**Enthalpies of isomers of C13H15F, computed (gas phase, 298.15 K, ±0.2 kcal/mol)**

isomer                            enthalpy above the lowest of these (kcal/mol)
Fc1ccc([C@@H]2CC[C@@H]2C2CC2)cc1  1.6
Fc1ccc([C@@H]2CC[C@H]2C2CC2)cc1   0.0